# Calculated bond dissociation enthalpies (isolated molecules, 298.15 K, some bonds left out, ±1.9 kJ/mol)

## CN(C)COCC=O

| bond | radicals formed | bond dissociation enthalpy (kJ/mol) |
| --- | --- | --- |
| C-N | methyl radical, [CH3] + C[N]COCC=O | 334.7 |
| C-N | C[N]C + [CH2]OCC=O | 341.2 |
| C-O | [CH2]N(C)C + [O]CC=O | 345.0 |
| C-O | CN(C)C[O] + [CH2]C=O | 321.5 |
| C-C | [CH2]OCN(C)C + formyl radical, [CH]=O | 329.7 |
| C-H | [CH2]N(C)COCC=O + hydrogen atom, [H] | 388.6 |
| C-H | CN(C)[CH]OCC=O + hydrogen atom, [H] | 391.4 |
| C-H | CN(C)CO[CH]C=O + hydrogen atom, [H] | 346.6 |
| C-H | CN(C)COC[C]=O + hydrogen atom, [H] | 373.9 |

## OCC(O)(O)B(O)O

| bond | radicals formed | bond dissociation enthalpy (kJ/mol) |
| --- | --- | --- |
| C-O | hydroxyl radical, [OH] + [CH2]C(O)(O)B(O)O | 407.5 |
| C-C | [CH2]O + OB(O)[C](O)O | 308.1 |
| C-O | OC[C](O)B(O)O + hydroxyl radical, [OH] | 364.2 |
| C-B | OC[C](O)O + O[B]O | 412.2 |
| B-O | O[B]C(O)(O)CO + hydroxyl radical, [OH] | 637.8 |
| O-H | [O]CC(O)(O)B(O)O + hydrogen atom, [H] | 453.5 |
| C-H | O[CH]C(O)(O)B(O)O + hydrogen atom, [H] | 396.0 |

## O=[N+]([O-])CCBr

| bond | radicals formed | bond dissociation enthalpy (kJ/mol) |
| --- | --- | --- |
| C-C | [CH2][N+](=O)[O-] + [CH2]Br | 369.5 |
| C-Br | [CH2]C[N+](=O)[O-] + bromine atom, [Br] | 291.8 |
| C-H | O=[N+]([O-])[CH]CBr + hydrogen atom, [H] | 401.9 |
| C-H | O=[N+]([O-])C[CH]Br + hydrogen atom, [H] | 413.4 |
| C-N | O=[N+][O-] + [CH2]CBr | 238.9 |